Isomers (calculated, isolated molecules, 298.15 K)

**C10H17NO (±0.9 kJ/mol)**

| isomer | relative enthalpy (kJ/mol) |
| --- | --- |
| CNC#C[C@H]1CC[C@H](OC)CC1 | 0 |
| CNC#C[C@H]1CC[C@@H](OC)CC1 | 1 |

**C11H14O3 (±3 kJ/mol)**

| isomer | relative enthalpy (kJ/mol) |
| --- | --- |
| COC(=O)[C@@H]1CC[C@@H](c2ccco2)C1 | 0 |
| CC(=O)C[C@H]1C=C[C@H](OC(C)=O)C=C1 | 13 |
| COc1ccc(C2(C)OCCO2)cc1 | 49 |
| COc1ccc([C@@H]2O[C@H]2CCO)cc1 | 124 |
| C#CCCC(=O)O[C@@H](C=C)CC(C)=O | 164 |
| COC[C@@H]1O[C@H]1c1ccc(OC)cc1 | 173 |
| C=C[C@@H](OC/C=C/CO)c1ccco1 | 224 |
| C#CC[C@@H](C=C)OC/C=C/C(=O)OC | 278 |

**C8H4F3NOS (±3 kJ/mol)**

| isomer | relative enthalpy (kJ/mol) |
| --- | --- |
| FC(F)(F)Oc1cccc2scnc12 | 0 |
| FC(F)(F)Oc1cccc2nscc12 | 34 |
| FC(F)(F)Oc1cc2ccncc2s1 | 39 |
| FC(F)(F)c1cc(-c2cccs2)no1 | 175 |

**C12H13BrO2 (±1 kJ/mol)**

| isomer | relative enthalpy (kJ/mol) |
| --- | --- |
| C=C[C@@H](Br)OC/C=C/Oc1ccccc1 | 0 |
| C=C[C@@H](Br)OC/C=C\Oc1ccccc1 | 4 |

**C15H21NOS (±1.2 kJ/mol)**

| isomer | relative enthalpy (kJ/mol) |
| --- | --- |
| Cc1cc(S[C@@H]2CCCC[C@H]2C)cc(C(N)=O)c1 | 0 |
| Cc1cc(S[C@@H]2CCCC[C@@H]2C)cc(C(N)=O)c1 | 3 |

**C11H8F3NO2S (±3 kJ/mol)**

| isomer | relative enthalpy (kJ/mol) |
| --- | --- |
| NS(=O)(=O)c1cc(C(F)(F)F)cc2ccccc12 | 0 |
| C=Cc1c(NO)c(OC(F)(F)F)cc2sccc12 | 221 |

**C4H8OS3 (±1.5 kJ/mol)**

| isomer | relative enthalpy (kJ/mol) |
| --- | --- |
| CSCSSCC=O | 0 |
| C[S@@](=O)[C@@H]1CSCS1 | 45 |
| SCSSC[C@@H]1CO1 | 91 |

**C16H28F3N3O (±1.4 kJ/mol)**

| isomer | relative enthalpy (kJ/mol) |
| --- | --- |
| CC[C@@H]1CNC[C@@H](N(C)[C@H]2C[C@@H](C(F)(F)F)CN[C@H](C=O)C2)C1 | 0 |
| CC[C@@H]1CNC[C@@H](N(C)[C@@H]2C[C@H](C(F)(F)F)CN[C@H](C=O)C2)C1 | 4 |
| CC[C@@H]1CNC[C@@H](N(C)[C@@H]2C[C@@H](C(F)(F)F)CN[C@H](C=O)C2)C1 | 10 |
| CC[C@@H]1CNC[C@H](N(C)[C@@H]2C[C@@H](C(F)(F)F)CN[C@@H](C=O)C2)C1 | 15 |